**Bonds broken and formed (calculated, isolated molecules, 298.15 K, bond dissociation enthalpies in kcal/mol, from a machine-learned potential, ±0.6 kcal/mol)**

C#CC1CC(C(=O)O)CCC1C + S (hydrogen sulfide) -> CS (methanethiol) + C#CC1CCCC(C(=O)O)C1: ΔH 6.8 kcal/mol
  broken: C-C in C#CC1CC(C(=O)O)CCC1C 90.8, S-H in S (hydrogen sulfide) 90.9
  formed: C-S in CS (methanethiol) 74.4, C-H in C#CC1CCCC(C(=O)O)C1 100.5

C#CC1CC(S)CCC1C(N)=O + C (methane) -> CC(N)=O (acetamide) + C#CC1CCCC(S)C1: ΔH 4.2 kcal/mol
  broken: C-C in C#CC1CC(S)CCC1C(N)=O 87.8, C-H in C (methane) 104.7
  formed: C-C in CC(N)=O (acetamide) 87.7, C-H in C#CC1CCCC(S)C1 100.6